Torsional energies (calculated, gas phase, the rest relaxed at each angle, atoms numbered as in the SMILES, hydrogens last, ±0.004 eV):

Oc1ccc(C(F)F)cc1

{"c4_c5_c6_f7_angle_degrees": 0, "energy_ev": 0.019}
{"c4_c5_c6_f7_angle_degrees": 60, "energy_ev": 0.002}
{"c4_c5_c6_f7_angle_degrees": 120, "energy_ev": 0.000}
{"c4_c5_c6_f7_angle_degrees": 180, "energy_ev": 0.014}
{"c4_c5_c6_f7_angle_degrees": 240, "energy_ev": 0.000}
{"c4_c5_c6_f7_angle_degrees": 300, "energy_ev": 0.002}

C[Si](C)(C)c1cccc(S)c1

{"c1_si2_c5_c6_angle_degrees": 0, "energy_ev": 0.001}
{"c1_si2_c5_c6_angle_degrees": 60, "energy_ev": 0.000}
{"c1_si2_c5_c6_angle_degrees": 120, "energy_ev": 0.001}
{"c1_si2_c5_c6_angle_degrees": 180, "energy_ev": 0.000}
{"c1_si2_c5_c6_angle_degrees": 240, "energy_ev": 0.001}
{"c1_si2_c5_c6_angle_degrees": 300, "energy_ev": 0.000}